**Geometry and vibrations of C[C@@H](Br)CN, C3H8BrN (computed, gas phase, Å, at the energy minimum)**

13
C3H8BrN
C 1.38 0.15 1.05
C 0.53 0.13 -0.20
Br 1.17 -1.29 -1.40
C -0.95 -0.10 0.09
N -1.85 -0.07 -1.04
H 2.43 0.31 0.81
H 1.04 0.95 1.70
H 1.29 -0.79 1.59
H 0.67 1.03 -0.79
H -1.25 0.68 0.80
H -1.06 -1.06 0.60
H -1.59 -0.77 -1.72
H -1.81 0.83 -1.51

Harmonic vibrations (cm^-1): 133, 200, 244, 279, 291, 367, 480, 557, 850, 879, 926, 1007, 1094, 1110, 1151, 1182, 1278, 1327, 1396, 1402, 1416, 1483, 1495, 1504, 1668, 3030, 3038, 3079, 3096, 3116, 3141, 3500, 3586
Zero-point energy: 294.9 kJ/mol
Entropy at 298.15 K (vibrations below 60 cm^-1 counted as 60): 340.0 J/(mol K)
Rotational constants (GHz): 3.938, 2.314, 1.545